A distorted molecule: computed positions (Å) and forces (eV/Å, ±0.009); atoms in the order of the SMILES, hydrogens last

CP(C)C/C(O)=C\[Si](C)(C)C

Energy above the relaxed shape: 5.138 eV

atom,x (Å),y (Å),z (Å),Fx (eV/Å),Fy (eV/Å),Fz (eV/Å)
C1,2.314,-3.288,0.217,-9.499,-0.536,-0.780
P2,1.718,-1.866,-0.756,0.317,-2.004,-4.347
C3,-0.084,-2.467,-1.235,1.554,3.366,-1.654
C4,1.588,-0.513,0.351,-1.723,1.345,0.588
C5,0.336,-0.609,1.229,0.220,6.034,-4.701
O6,0.498,-1.580,2.033,-1.401,-2.008,3.056
C7,-0.737,0.308,1.033,0.225,-5.701,5.030
Si8,-1.021,1.646,-0.038,2.505,3.127,0.148
C9,-2.575,2.464,0.416,-4.270,0.166,-2.182
C10,0.411,2.968,0.309,-3.838,3.352,-1.864
C11,-0.927,1.268,-1.778,2.870,-0.713,-3.922
H12,3.149,-3.155,0.582,8.425,1.951,3.604
H13,2.406,-4.222,-0.286,-0.653,-0.575,-0.741
H14,1.576,-3.317,1.103,1.139,-0.780,-1.204
H15,-0.428,-2.587,-0.245,-1.443,-0.673,0.724
H16,-0.629,-1.437,-1.800,1.521,-3.567,1.565
H17,0.085,-3.397,-1.849,-0.642,1.207,0.616
H18,2.515,-0.616,0.908,0.048,0.538,0.406
H19,1.564,0.404,-0.289,0.204,-0.689,0.831
H20,-0.310,-1.529,2.559,-0.013,-0.808,0.660
H21,-1.601,0.062,1.861,1.709,0.624,-1.984
H22,-2.670,2.732,1.514,-0.157,-0.166,-1.510
H23,-2.845,3.370,-0.366,0.892,-1.902,2.333
H24,-3.528,1.657,0.050,2.607,2.108,1.474
H25,0.275,3.414,1.308,0.423,-0.396,-0.221
H26,0.172,4.012,-0.438,0.172,-2.782,1.894
H27,1.399,2.868,0.013,1.960,-0.916,-0.042
H28,-1.589,0.512,-2.179,-0.422,-0.190,0.115
H29,-1.065,2.163,-2.423,-0.142,-0.308,0.534
H30,0.176,0.884,-2.215,-2.589,0.896,1.572

Bond to hydrogen, length, relaxed length, force on H away from its neighbour:
C1–H12 0.921 1.090 9.349
C1–H13 1.065 1.091 0.798
C1–H14 1.153 1.088 -1.634
C3–H15 1.055 1.090 1.227
C3–H16 1.295 1.088 -4.160
C3–H17 1.127 1.089 -1.428
C4–H18 1.086 1.092 0.198
C4–H19 1.119 1.088 -1.045
O6–H20 0.965 0.961 0.328
C7–H21 1.222 1.090 -2.679
C9–H22 1.134 1.091 -1.488
C9–H23 1.227 1.091 -3.088
C9–H24 1.301 1.090 -3.631
C10–H25 1.102 1.090 -0.413
C10–H26 1.306 1.092 -3.339
C10–H27 1.036 1.091 1.969
C11–H28 1.082 1.091 0.348
C11–H29 1.112 1.093 -0.540
C11–H30 1.247 1.091 -3.117